Reaction enthalpies from bond strengths (calculated, isolated molecules, 298.15 K, bond dissociation enthalpies in kcal/mol, from a machine-learned potential, ±0.4 kcal/mol)

C=NOC(C)=O + C -> C=NOC(=O)CC + [H][H]
Broken: C-H in C=NOC(C)=O 98.8, C-H in C 104.7
Formed: C-C in C=NOC(=O)CC 86.8, H-H in [H][H] 104.1
ΔH = 203.5 - 190.9 = 12.6 kcal/mol